## Bond dissociation enthalpies (calculated, gas phase, 298.15 K, from a machine-learned potential, ±0.02 eV)

### C=CCC=Cc1cccc(NC(C)=O)c1

| bond | radicals formed | bond dissociation enthalpy (eV) |
| --- | --- | --- |
| C-C | vinyl radical, [CH]=C + [CH2]C=Cc1cccc(NC(C)=O)c1 | 3.522 |
| C-C | allyl radical, [CH2]C=C + [CH]=Cc1cccc(NC(C)=O)c1 | 3.747 |
| C-C | [CH]=CCC=C + CC(=O)Nc1c[c]ccc1 | 5.074 |
| C-N | C=CCC=Cc1c[c]ccc1 + CC([NH])=O | 4.760 |
| C-N | C=CCC=Cc1cccc([NH])c1 + acetyl radical, C[C]=O | 3.603 |
| C-C | C=CCC=Cc1cccc(N[C]=O)c1 + methyl radical, [CH3] | 3.806 |
| C-H | [CH]=CCC=Cc1cccc(NC(C)=O)c1 + hydrogen atom, [H] | 4.837 |
| C-H | C=[C]CC=Cc1cccc(NC(C)=O)c1 + hydrogen atom, [H] | 4.678 |
| C-H | C=C[CH]C=Cc1cccc(NC(C)=O)c1 + hydrogen atom, [H] | 3.225 |
| C-H | C=CC[C]=Cc1cccc(NC(C)=O)c1 + hydrogen atom, [H] | 4.701 |
| C-H | C=CCC=[C]c1cccc(NC(C)=O)c1 + hydrogen atom, [H] | 4.542 |
| C-H | C=CCC=Cc1[c]ccc(NC(C)=O)c1 + hydrogen atom, [H] | 4.904 |
| C-H | C=CCC=Cc1c[c]cc(NC(C)=O)c1 + hydrogen atom, [H] | 4.891 |
| C-H | C=CCC=Cc1cc[c]c(NC(C)=O)c1 + hydrogen atom, [H] | 4.911 |
| N-H | C=CCC=Cc1cccc([N]C(C)=O)c1 + hydrogen atom, [H] | 4.174 |
| C-H | [CH2]C(=O)Nc1cccc(C=CCC=C)c1 + hydrogen atom, [H] | 4.252 |
| C-H | C=CCC=Cc1[c]c(NC(C)=O)ccc1 + hydrogen atom, [H] | 4.872 |

### COc1coc(S(N)(=O)=O)c1

| bond | radicals formed | bond dissociation enthalpy (eV) |
| --- | --- | --- |
| C-O | methyl radical, [CH3] + NS(=O)(=O)c1cc([O])co1 | 2.710 |
| C-O | methoxy radical, C[O] + NS(=O)(=O)c1c[c]co1 | 4.570 |
| C-S | COc1c[c]oc1 + N[S](=O)=O | 3.820 |
| N-S | COc1coc([S](=O)=O)c1 + amino radical, [NH2] | 3.399 |
| C-H | [CH2]Oc1coc(S(N)(=O)=O)c1 + hydrogen atom, [H] | 4.281 |
| C-H | COc1[c]oc(S(N)(=O)=O)c1 + hydrogen atom, [H] | 5.244 |
| N-H | COc1coc(S([NH])(=O)=O)c1 + hydrogen atom, [H] | 4.699 |
| C-H | COc1[c]c(S(N)(=O)=O)oc1 + hydrogen atom, [H] | 5.324 |

### C1=CC(Oc2ccccc2)C=CO1

| bond | radicals formed | bond dissociation enthalpy (eV) |
| --- | --- | --- |
| C-O | [CH]1C=COC=C1 + phenoxy radical, [O]c1ccccc1 | 1.872 |
| C-O | [O]C1C=COC=C1 + phenyl radical, [c]1ccccc1 | 4.430 |
| C-H | [C]1=CC(Oc2ccccc2)C=CO1 + hydrogen atom, [H] | 4.930 |
| C-H | [C]1=COC=CC1Oc1ccccc1 + hydrogen atom, [H] | 4.928 |
| C-H | C1=C[C](Oc2ccccc2)C=CO1 + hydrogen atom, [H] | 3.344 |
| C-H | [c]1ccccc1OC1C=COC=C1 + hydrogen atom, [H] | 4.840 |
| C-H | [c]1cccc(OC2C=COC=C2)c1 + hydrogen atom, [H] | 4.874 |
| C-H | [c]1ccc(OC2C=COC=C2)cc1 + hydrogen atom, [H] | 4.931 |

### COC(=O)c1ccc(F)nn1

| bond | radicals formed | bond dissociation enthalpy (eV) |
| --- | --- | --- |
| C-O | methyl radical, [CH3] + [O]C(=O)c1ccc(F)nn1 | 3.873 |
| C-O | methoxy radical, C[O] + O=[C]c1ccc(F)nn1 | 4.397 |
| C-C | CO[C]=O + Fc1cc[c]nn1 | 4.422 |
| C-F | COC(=O)c1cc[c]nn1 + fluorine atom, [F] | 5.457 |
| C-H | [CH2]OC(=O)c1ccc(F)nn1 + hydrogen atom, [H] | 4.317 |
| C-H | COC(=O)c1[c]cc(F)nn1 + hydrogen atom, [H] | 4.953 |
| C-H | COC(=O)c1c[c]c(F)nn1 + hydrogen atom, [H] | 4.929 |